Bond dissociation enthalpies (calculated, gas phase, 298.15 K, ±0.6 kcal/mol):

CC(=O)Oc1ccnc([N+](=O)[O-])n1

bond: radicals formed; bond dissociation enthalpy (kcal/mol)
- C-H: CC(=O)Oc1[c]cnc([N+](=O)[O-])n1 + hydrogen atom, [H]; 115.3
- C-H: CC(=O)Oc1c[c]nc([N+](=O)[O-])n1 + hydrogen atom, [H]; 109.8
- C-O: CC([O])=O + O=[N+]([O-])c1n[c]ccn1; 99.7
- C-H: [CH2]C(=O)Oc1ccnc([N+](=O)[O-])n1 + hydrogen atom, [H]; 98.5
- C-C: methyl radical, [CH3] + O=[C]Oc1ccnc([N+](=O)[O-])n1; 94.6
- C-O: acetyl radical, C[C]=O + [O]c1ccnc([N+](=O)[O-])n1; 87.6
- C-N: CC(=O)Oc1ccn[c]n1 + O=[N+][O-]; 63.9

O=Cc1cccc(-c2ccccc2)n1

- C-H: O=Cc1[c]ccc(-c2ccccc2)n1 + hydrogen atom, [H]; 115.6
- C-C: O=Cc1ccc[c]n1 + phenyl radical, [c]1ccccc1; 114.9
- C-H: O=Cc1cccc(-c2cc[c]cc2)n1 + hydrogen atom, [H]; 113.0
- C-H: O=Cc1cccc(-c2c[c]ccc2)n1 + hydrogen atom, [H]; 112.7
- C-H: O=Cc1c[c]cc(-c2ccccc2)n1 + hydrogen atom, [H]; 112.2
- C-H: O=Cc1cc[c]c(-c2ccccc2)n1 + hydrogen atom, [H]; 112.0
- C-H: O=Cc1cccc(-c2[c]cccc2)n1 + hydrogen atom, [H]; 111.4
- C-C: formyl radical, [CH]=O + [c]1cccc(-c2ccccc2)n1; 93.6
- C-H: O=[C]c1cccc(-c2ccccc2)n1 + hydrogen atom, [H]; 93.3